Computed conformers (isolated molecules, atoms numbered as in the SMILES, hydrogens last, machine-learned potential, ±0.4 kJ/mol):

OC[C@@H]1CCC[C@H](C2CC2)O1

{"conformer": "1", "shape": "H12-O1-C2-C3 -48°; O1-C2-C3-C4 179°; C6-C7-C8-C9 86°; C2 on C3 equatorial; C8 on C7 equatorial; hydrogen bond O1-H···O11 2.24 Å", "delta_e_kj_per_mol": 0.0}
{"conformer": "2", "shape": "H12-O1-C2-C3 -49°; O1-C2-C3-C4 -180°; C6-C7-C8-C9 -156°; C2 on C3 equatorial; C8 on C7 equatorial", "delta_e_kj_per_mol": 2.5}
{"conformer": "3", "shape": "H12-O1-C2-C3 -49°; O1-C2-C3-C4 179°; C6-C7-C8-C9 -45°; C2 on C3 equatorial; C8 on C7 equatorial; hydrogen bond O1-H···O11 2.25 Å", "delta_e_kj_per_mol": 7.1}
{"conformer": "4", "shape": "H12-O1-C2-C3 -179°; O1-C2-C3-C4 -62°; C6-C7-C8-C9 156°; C2 on C3 equatorial; C8 on C7 equatorial", "delta_e_kj_per_mol": 11.7}

CN(C)C[C@@H](N)N=O

{"conformer": "1", "shape": "C1-N2-C4-C5 152°; N2-C4-C5-N6 -51°; C4-C5-N6-H18 163°; C4-C5-N7-O8 -137°", "delta_e_kj_per_mol": 0.0}
{"conformer": "2", "shape": "C1-N2-C4-C5 158°; N2-C4-C5-N6 -49°; C4-C5-N6-H18 41°; C4-C5-N7-O8 -139°", "delta_e_kj_per_mol": 0.1}
{"conformer": "3", "shape": "C1-N2-C4-C5 168°; N2-C4-C5-N6 -175°; C4-C5-N6-H18 -179°; C4-C5-N7-O8 123°", "delta_e_kj_per_mol": 5.9}
{"conformer": "4", "shape": "C1-N2-C4-C5 63°; N2-C4-C5-N6 43°; C4-C5-N6-H18 132°; C4-C5-N7-O8 -128°", "delta_e_kj_per_mol": 6.2}
{"conformer": "5", "shape": "C1-N2-C4-C5 70°; N2-C4-C5-N6 142°; C4-C5-N6-H18 172°; C4-C5-N7-O8 -126°", "delta_e_kj_per_mol": 11.9}

19
CN(C)C[C@@H](N)N=O conformer 1, 0.0 kJ/mol
C -0.76 -2.00 0.49
N -0.23 -0.65 0.46
C 0.94 -0.55 1.33
C 0.09 -0.25 -0.91
C -0.00 1.25 -1.12
N -1.24 1.77 -0.65
N 1.26 1.90 -0.58
O 1.05 2.91 0.04
H -0.05 -2.74 0.12
H -1.02 -2.26 1.52
H -1.67 -2.05 -0.11
H 1.33 0.46 1.34
H 0.65 -0.82 2.34
H 1.74 -1.23 1.01
H 1.08 -0.60 -1.22
H -0.65 -0.71 -1.57
H 0.13 1.44 -2.20
H -1.20 2.77 -0.55
H -1.44 1.36 0.25

19
CN(C)C[C@@H](N)N=O conformer 2, 0.1 kJ/mol
C -1.72 1.36 -0.40
N -0.80 0.27 -0.13
C -0.93 -0.76 -1.15
C 0.57 0.77 -0.04
C 1.49 -0.16 0.74
N 0.92 -0.56 1.97
N 1.98 -1.27 -0.19
O 2.01 -2.35 0.33
H -1.51 1.85 -1.36
H -1.65 2.10 0.39
H -2.73 0.97 -0.43
H -0.32 -1.62 -0.91
H -1.97 -1.09 -1.19
H -0.64 -0.39 -2.14
H 0.54 1.71 0.50
H 1.00 0.96 -1.03
H 2.44 0.38 0.89
H -0.06 -0.76 1.83
H 1.38 -1.40 2.32

19
CN(C)C[C@@H](N)N=O conformer 3, 5.9 kJ/mol
C -0.81 -2.13 -0.00
N -0.71 -0.69 -0.15
C -1.73 -0.04 0.65
C 0.62 -0.25 0.20
C 0.87 1.19 -0.22
N 2.24 1.54 0.05
N 0.62 1.28 -1.70
O -0.21 2.10 -1.99
H -0.65 -2.46 1.03
H -1.80 -2.47 -0.31
H -0.07 -2.62 -0.64
H -1.74 1.03 0.46
H -2.71 -0.43 0.37
H -1.58 -0.20 1.73
H 0.83 -0.33 1.28
H 1.34 -0.88 -0.33
H 0.21 1.90 0.28
H 2.42 2.51 -0.21
H 2.87 0.96 -0.49

19
CN(C)C[C@@H](N)N=O conformer 4, 6.2 kJ/mol
C 1.43 -1.08 -0.07
N 0.87 0.24 -0.26
C 1.53 0.92 -1.37
C -0.56 0.19 -0.50
C -1.31 -0.38 0.70
N -0.86 0.12 1.95
N -2.76 -0.12 0.38
O -3.37 0.43 1.26
H 1.01 -1.54 0.82
H 1.25 -1.74 -0.94
H 2.51 -1.00 0.07
H 2.59 1.01 -1.16
H 1.41 0.38 -2.32
H 1.11 1.92 -1.49
H -0.81 -0.40 -1.39
H -0.91 1.21 -0.67
H -1.29 -1.48 0.67
H -1.64 0.43 2.51
H -0.22 0.89 1.81

OCC/C=C/[C@@H]1C[C@@H]1OC(F)(F)F

{"conformer": "1", "shape": "H14-O1-C2-C3 49°; O1-C2-C3-C4 -64°; C2-C3-C4-C5 103°; C4-C5-C6-C7 -149°; C7-C8-O9-C10 86°", "delta_e_kj_per_mol": 0.0}
{"conformer": "2", "shape": "H14-O1-C2-C3 49°; O1-C2-C3-C4 -64°; C2-C3-C4-C5 109°; C4-C5-C6-C7 -19°; C7-C8-O9-C10 -164°", "delta_e_kj_per_mol": 4.2}
{"conformer": "3", "shape": "H14-O1-C2-C3 -73°; O1-C2-C3-C4 61°; C2-C3-C4-C5 106°; C4-C5-C6-C7 -149°; C7-C8-O9-C10 -165°", "delta_e_kj_per_mol": 5.4}
{"conformer": "4", "shape": "H14-O1-C2-C3 49°; O1-C2-C3-C4 -64°; C2-C3-C4-C5 107°; C4-C5-C6-C7 -26°; C7-C8-O9-C10 81°", "delta_e_kj_per_mol": 5.5}
{"conformer": "5", "shape": "H14-O1-C2-C3 -178°; O1-C2-C3-C4 -175°; C2-C3-C4-C5 -113°; C4-C5-C6-C7 -19°; C7-C8-O9-C10 -164°", "delta_e_kj_per_mol": 8.7}